## Computed bond lengths and angles (isolated molecules, atoms numbered as in the SMILES, hydrogens last)

### COCN(C)/C=C\Cl

bond: length (Å)
- C1-O2: 1.414
- O2-C3: 1.409
- C3-N4: 1.435
- N4-C5: 1.453
- N4-C6: 1.375
- C6=C7: 1.341
- C7-Cl8: 1.732

angle: value (degrees)
- C1-O2-C3: 112.8
- O2-C3-N4: 114.7
- C3-N4-C5: 115.3
- C3-N4-C6: 117.9
- C5-N4-C6: 122.1
- N4-C6-C7: 133.1
- C6-C7-Cl8: 127.9

### CS(=O)(=O)CO/C=C\S

bond: length (Å)
- C1-S2: 1.763
- S2=O3: 1.433
- S2=O4: 1.433
- S2-C5: 1.799
- C5-O6: 1.397
- O6-C7: 1.376
- C7=C8: 1.331
- C8-S9: 1.749

angle: value (degrees)
- C1-S2-O3: 109.5
- C1-S2-O4: 108.1
- C1-S2-C5: 103.1
- O3-S2-O4: 120.6
- O3-S2-C5: 106.2
- O4-S2-C5: 107.9
- S2-C5-O6: 112.8
- C5-O6-C7: 116.0
- O6-C7-C8: 120.2
- C7-C8-S9: 126.2

### CO[C@@](O[C@@]1(CO)C[C@@H]1N)(C(F)F)n1cc(C(=O)OCO)cn1

bond: length (Å)
- C1-O2: 1.430
- O2-C3: 1.372
- C3-O4: 1.391
- O4-C5: 1.415
- C5-C6: 1.521
- C6-O7: 1.407
- C5-C8: 1.494
- C8-C9: 1.508
- C9-N10: 1.440
- C3-C11: 1.540
- C11-F12: 1.346
- C11-F13: 1.349
- C3-N14: 1.468
- N14:C15: 1.346
- C15:C16: 1.379
- C16-C17: 1.461
- C17=O18: 1.212
- C17-O19: 1.341
- O19-C20: 1.442
- C20-O21: 1.378
- C16:C22: 1.410
- C22:N23: 1.324
- C9-C5: 1.496
- N23:N14: 1.358

angle: value (degrees)
- C1-O2-C3: 116.9
- O2-C3-O4: 109.3
- O2-C3-C11: 107.0
- O2-C3-N14: 108.8
- O4-C3-C11: 110.1
- O4-C3-N14: 114.4
- C11-C3-N14: 107.1
- C3-O4-C5: 122.8
- O4-C5-C6: 113.8
- O4-C5-C8: 113.8
- O4-C5-C9: 118.3
- C6-C5-C8: 118.6
- C6-C5-C9: 121.2
- C8-C5-C9: 60.6

### CO[C@@](O[C@]1(CO)C[C@@H]1N)(C(F)F)n1cc(C(=O)OCO)cn1

bond: length (Å)
- C1-O2: 1.430
- O2-C3: 1.376
- C3-O4: 1.386
- O4-C5: 1.414
- C5-C6: 1.510
- C6-O7: 1.419
- C5-C8: 1.498
- C8-C9: 1.514
- C9-N10: 1.439
- C3-C11: 1.549
- C11-F12: 1.351
- C11-F13: 1.354
- C3-N14: 1.469
- N14:C15: 1.345
- C15:C16: 1.379
- C16-C17: 1.459
- C17=O18: 1.213
- C17-O19: 1.343
- O19-C20: 1.440
- C20-O21: 1.379
- C16:C22: 1.412
- C22:N23: 1.323
- C9-C5: 1.500
- N23:N14: 1.357

angle: value (degrees)
- C1-O2-C3: 115.3
- O2-C3-O4: 113.8
- O2-C3-C11: 106.6
- O2-C3-N14: 109.6
- O4-C3-C11: 116.5
- O4-C3-N14: 103.8
- C11-C3-N14: 106.2
- C3-O4-C5: 121.7
- O4-C5-C6: 114.3
- O4-C5-C8: 112.3
- O4-C5-C9: 117.0
- C6-C5-C8: 117.8
- C6-C5-C9: 123.4
- C8-C5-C9: 60.6

### N#CCNc1cccc(S)c1

bond: length (Å)
- N1#C2: 1.156
- C2-C3: 1.480
- C3-N4: 1.439
- N4-C5: 1.400
- C5:C6: 1.394
- C6:C7: 1.392
- C7:C8: 1.385
- C8:C9: 1.396
- C9-S10: 1.763
- C9:C11: 1.388
- C11:C5: 1.397

angle: value (degrees)
- N1-C2-C3: 179.0
- C2-C3-N4: 114.6
- C3-N4-C5: 120.0
- N4-C5-C6: 122.4
- N4-C5-C11: 118.1
- C6-C5-C11: 119.4
- C5-C6-C7: 119.4
- C6-C7-C8: 121.5
- C7-C8-C9: 119.0
- C8-C9-S10: 122.5
- C8-C9-C11: 120.1
- S10-C9-C11: 117.3
- C9-C11-C5: 120.6

### CO[C@@H]1C[C@@H]2[C@@H](F)CCN[C@]23CCC[C@@]13[C@@H](C)c1cnncn1

bond: length (Å)
- C1-O2: 1.412
- O2-C3: 1.409
- C3-C4: 1.546
- C4-C5: 1.525
- C5-C6: 1.496
- C6-F7: 1.398
- C6-C8: 1.542
- C8-C9: 1.550
- C9-N10: 1.502
- N10-C11: 1.495
- C11-C12: 1.542
- C12-C13: 1.571
- C13-C14: 1.568
- C14-C15: 1.534
- C15-C16: 1.594
- C16-C17: 1.537
- C16-C18: 1.512
- C18:C19: 1.407
- C19:N20: 1.323
- N20:N21: 1.337
- N21:C22: 1.324
- C22:N23: 1.339
- C15-C3: 1.541
- N23:C18: 1.327
- C11-C5: 1.553
- C15-C11: 1.573

angle: value (degrees)
- C1-O2-C3: 112.1
- O2-C3-C4: 110.0
- O2-C3-C15: 118.2
- C4-C3-C15: 102.9
- C3-C4-C5: 100.0
- C4-C5-C6: 131.4
- C4-C5-C11: 108.0
- C6-C5-C11: 110.0
- C5-C6-F7: 109.7
- C5-C6-C8: 104.3
- F7-C6-C8: 109.6
- C6-C8-C9: 113.3
- C8-C9-N10: 116.9
- C9-N10-C11: 108.4